## Conformers (computed, gas phase, atoms numbered as in the SMILES, hydrogens last, from a machine-learned potential, ±0.1 kcal/mol)

### C=CCC1=CCC[C@@H]1CO

conformer: shape, ΔE (kcal/mol)
- 1: C1-C2-C3-C4 -118°; C2-C3-C4-C5 -119°; C7-C8-C9-O10 -55°; C8-C9-O10-H24 -48°, 0.00
- 2: C1-C2-C3-C4 119°; C2-C3-C4-C5 -11°; C7-C8-C9-O10 -55°; C8-C9-O10-H24 -48°, 0.19
- 3: C1-C2-C3-C4 118°; C2-C3-C4-C5 93°; C7-C8-C9-O10 -58°; C8-C9-O10-H24 -76°, 0.25
- 4: C1-C2-C3-C4 -118°; C2-C3-C4-C5 8°; C7-C8-C9-O10 -55°; C8-C9-O10-H24 -48°, 0.32
- 5: C1-C2-C3-C4 12°; C2-C3-C4-C5 -110°; C7-C8-C9-O10 -55°; C8-C9-O10-H24 -49°, 0.35

### CSC/N=C/CC(N)=O

- 1: C1-S2-C3-N4 71°; S2-C3-N4-C5 113°; N4-C5-C6-C7 95°; C5-C6-C7-N8 -37°; C6-C7-N8-H18 -1°, 0.00
- 2: C1-S2-C3-N4 65°; S2-C3-N4-C5 111°; N4-C5-C6-C7 -14°; C5-C6-C7-N8 21°; C6-C7-N8-H18 -176°; hydrogen bond N8-H···N4 1.97 Å, 0.05
- 3: C1-S2-C3-N4 -71°; S2-C3-N4-C5 105°; N4-C5-C6-C7 118°; C5-C6-C7-N8 -147°; C6-C7-N8-H18 11°, 0.86
- 4: C1-S2-C3-N4 -65°; S2-C3-N4-C5 -114°; N4-C5-C6-C7 130°; C5-C6-C7-N8 -136°; C6-C7-N8-H18 178°, 1.51

### CSC/N=C\CC(N)=O

- 1: C1-S2-C3-N4 58°; S2-C3-N4-C5 82°; N4-C5-C6-C7 -121°; C5-C6-C7-N8 81°; C6-C7-N8-H18 -174°, 0.00
- 2: C1-S2-C3-N4 178°; S2-C3-N4-C5 84°; N4-C5-C6-C7 -122°; C5-C6-C7-N8 90°; C6-C7-N8-H18 -12°, 1.95
- 3: C1-S2-C3-N4 63°; S2-C3-N4-C5 80°; N4-C5-C6-C7 175°; C5-C6-C7-N8 -164°; C6-C7-N8-H18 -9°, 2.59

### C#CC[C@@H](O)[C@@H](O)CC(C)C

- 1: C2-C3-C4-O5 54°; C3-C4-O5-H16 -47°; C3-C4-C6-O7 -63°; C4-C6-O7-H18 -50°; C4-C6-C8-C9 160°; hydrogen bond O7-H···O5 2.21 Å, 0.00
- 2: C2-C3-C4-O5 56°; C3-C4-O5-H16 -50°; C3-C4-C6-O7 -61°; C4-C6-O7-H18 -50°; C4-C6-C8-C9 65°; hydrogen bond O7-H···O5 2.23 Å, 0.65
- 3: C2-C3-C4-O5 -55°; C3-C4-O5-H16 47°; C3-C4-C6-O7 55°; C4-C6-O7-H18 84°; C4-C6-C8-C9 178°, 0.88
- 4: C2-C3-C4-O5 -177°; C3-C4-O5-H16 -81°; C3-C4-C6-O7 178°; C4-C6-O7-H18 53°; C4-C6-C8-C9 -176°, 0.92
- 5: C2-C3-C4-O5 155°; C3-C4-O5-H16 82°; C3-C4-C6-O7 -65°; C4-C6-O7-H18 -167°; C4-C6-C8-C9 176°; hydrogen bond O5-H···O7 2.15 Å, 1.39

### COc1cccc(N(C)[C@@]2(OC)CCN[C@@H]2CN)c1C(=O)O

- 1: C1-O2-C3-C4 0°; C6-C7-N8-C9 82°; C7-N8-C10-O11 73°; N8-C10-O11-C12 137°; N15-C16-C17-N18 -48°, 0.00
- 2: C1-O2-C3-C4 0°; C6-C7-N8-C9 90°; C7-N8-C10-O11 -162°; N8-C10-O11-C12 50°; N15-C16-C17-N18 57°, 0.33
- 3: C1-O2-C3-C4 -1°; C6-C7-N8-C9 -61°; C7-N8-C10-O11 161°; N8-C10-O11-C12 -51°; N15-C16-C17-N18 57°, 1.32
- 4: C1-O2-C3-C4 87°; C6-C7-N8-C9 64°; C7-N8-C10-O11 74°; N8-C10-O11-C12 168°; N15-C16-C17-N18 67°, 2.29
- 5: C1-O2-C3-C4 2°; C6-C7-N8-C9 131°; C7-N8-C10-O11 73°; N8-C10-O11-C12 57°; N15-C16-C17-N18 -52°; hydrogen bond N15-H···N18 2.25 Å; hydrogen bond N18-H···O11 2.20 Å, 2.69

### CC(=O)N[C@@H]1CCCC[C@@H]1C(=O)O

- 1: C1-C2-N4-C5 -172°; C2-N4-C5-C6 -152°; C9-C10-C11-O12 -124°; C10-C11-O13-H28 179°; N4 on C5 equatorial; C11 on C10 axial, 0.00
- 2: C1-C2-N4-C5 -175°; C2-N4-C5-C6 -77°; C9-C10-C11-O12 -37°; C10-C11-O13-H28 176°; N4 on C5 axial; C11 on C10 equatorial, 1.25
- 3: C1-C2-N4-C5 -172°; C2-N4-C5-C6 -154°; C9-C10-C11-O12 27°; C10-C11-O13-H28 -178°; N4 on C5 equatorial; C11 on C10 axial, 2.31
- 4: C1-C2-N4-C5 176°; C2-N4-C5-C6 174°; C9-C10-C11-O12 -38°; C10-C11-O13-H28 6°; N4 on C5 equatorial; C11 on C10 axial; hydrogen bond O13-H···O3 1.93 Å, 2.95
- 5: C1-C2-N4-C5 -176°; C2-N4-C5-C6 -148°; C9-C10-C11-O12 139°; C10-C11-O13-H28 -175°; N4 on C5 axial; C11 on C10 equatorial, 3.63